Geometry (computed, gas phase, Å, at the energy minimum)

CC(C)(Cl)CC#N, C5H8ClN:

Rotational constants (GHz): 4.097, 1.299, 1.258

15
CC(C)(Cl)CC#N
H 0.93 1.42 -0.74
H 1.59 -0.95 -0.04
H 0.76 -1.59 -1.48
C -0.01 1.03 -1.12
H -0.77 1.80 -1.04
H -1.02 -0.74 1.68
C -0.68 0.15 1.15
H 0.32 -2.19 0.13
C 0.63 -1.31 -0.43
C 0.51 0.67 1.81
N 1.48 1.08 2.30
C -0.40 -0.20 -0.32
Cl -1.97 -0.83 -0.96
H 0.11 0.76 -2.17
H -1.47 0.89 1.21

[SiH3]C/C=C/Oc1ccccc1, C9H12OSi:

Rotational constants (GHz): 3.632, 0.322, 0.304

23
[SiH3]C/C=C/Oc1ccccc1
H -2.35 -2.47 -1.92
Si -3.05 -3.32 0.27
C -1.91 -2.42 -0.92
H 3.57 1.47 -1.51
H 4.06 3.32 0.06
H 2.40 3.93 1.79
C 2.85 1.74 -0.75
H 1.43 0.24 -1.36
C 3.13 2.78 0.13
C -1.71 -0.99 -0.52
H 0.32 -1.15 0.11
H -0.96 -2.95 -0.96
H -4.33 -2.59 0.38
C 0.74 1.37 0.33
H -2.42 -3.39 1.60
H -2.54 -0.30 -0.61
H 0.27 2.66 1.96
C 1.00 2.42 1.21
C 2.20 3.12 1.11
C -0.57 -0.54 -0.01
C 1.66 1.03 -0.66
O -0.47 0.74 0.48
H -3.32 -4.69 -0.21

[SiH3]C/C=C\Oc1ccccc1, C9H12OSi:

Rotational constants (GHz): 2.974, 0.380, 0.349

23
[SiH3]C/C=C\Oc1ccccc1
H -1.04 -4.87 1.03
H -2.19 -3.13 2.38
H 0.60 -4.19 -0.70
H -1.04 4.98 -0.77
H 1.33 4.83 -0.38
C -1.19 -1.50 1.42
H 2.29 1.98 -1.25
H 1.08 -1.80 -1.09
C 0.15 2.56 -1.39
H 0.27 2.87 -2.43
O -0.05 0.21 0.28
C 1.29 1.69 -0.97
H -1.68 -0.73 2.00
C -1.47 -2.84 1.62
C 0.10 -3.44 -0.10
Si 0.05 4.10 -0.31
C -0.26 -1.13 0.45
H -0.20 3.71 1.09
C 0.38 -2.10 -0.32
C -0.82 -3.82 0.87
C 1.17 0.60 -0.21
H 2.01 -0.01 0.10
H -0.79 2.02 -1.31